A distorted molecule, computed positions (Å), relaxed positions (Å), forces (kJ/mol/Å, ±0.9) and work on the way back, half of force times distance (kJ/mol). Atoms in the order of the SMILES, hydrogens last

## CC(=O)CC(=O)OO

| atom | x (Å) | y (Å) | z (Å) | x0 (Å) | y0 (Å) | z0 (Å) | Fx (kJ/mol/Å) | Fy (kJ/mol/Å) | Fz (kJ/mol/Å) | work (kJ/mol) |
| --- | --- | --- | --- | --- | --- | --- | --- | --- | --- | --- |
| C1 | -0.173 | 1.318 | -1.640 | -0.292 | 1.232 | -1.655 | -498.6 | 166.6 | -331.5 | 25.0 |
| C2 | 0.748 | 0.723 | -0.886 | 0.807 | 0.445 | -1.004 | 1132.4 | -895.2 | -2.1 | 158.0 |
| O3 | 2.119 | 0.734 | -1.114 | 1.966 | 0.782 | -1.014 | -668.6 | 121.6 | 163.8 | 62.3 |
| C4 | 0.420 | -0.965 | -0.320 | 0.402 | -0.859 | -0.310 | -1612.3 | 1235.6 | 188.7 | 80.9 |
| C5 | -0.310 | -0.504 | 1.084 | -0.228 | -0.571 | 1.021 | 1461.9 | -1305.9 | -397.2 | 116.2 |
| O6 | -1.046 | 0.257 | 1.239 | -1.173 | 0.151 | 1.232 | -1060.9 | 993.6 | 298.3 | 13.7 |
| O7 | 0.496 | -1.256 | 2.028 | 0.404 | -1.236 | 1.999 | -256.9 | 138.6 | 32.9 | 12.7 |
| O8 | -0.112 | -1.034 | 3.389 | -0.209 | -0.965 | 3.270 | -292.4 | 304.2 | -229.5 | 38.3 |
| H9 | -0.733 | 0.452 | -2.523 | -0.715 | 0.647 | -2.471 | 200.4 | 267.3 | 243.5 | 34.2 |
| H10 | 0.370 | 2.242 | -2.050 | 0.102 | 2.168 | -2.037 | -176.5 | -89.8 | 10.9 | 27.0 |
| H11 | -1.002 | 1.377 | -0.859 | -1.091 | 1.411 | -0.936 | 17.0 | 109.4 | -144.5 | 6.7 |
| H12 | -0.367 | -1.449 | -0.872 | -0.345 | -1.383 | -0.907 | -22.2 | 15.7 | -60.4 | 1.3 |
| H13 | 1.164 | -1.368 | -0.349 | 1.283 | -1.481 | -0.182 | 1446.9 | -767.0 | 33.9 | 132.3 |
| H14 | -0.964 | -0.260 | 3.010 | -0.913 | -0.341 | 2.994 | 329.6 | -294.8 | 192.9 | 18.8 |

Sum of the work: 727.4 kJ/mol. Energy above the relaxed shape: 749.9 kJ/mol